# Calculated conformers of CS(=O)(=O)[C@H]1CN[C@H]2CCC[C@@H](/N=C\[C@@H]3CCCSCC3)[C@@H]2C1 (isolated molecules, atoms numbered as in the SMILES, hydrogens last, ±0.004 eV)

| conformer | shape | energy above the lowest (eV) |
| --- | --- | --- |
| 1 | C1-S2-C5-C6 73°; C11-C12-N13-C14 -100°; N13-C14-C15-C16 -83°; S2 on C5 axial; C9 on C8 equatorial; C12 on C22 equatorial; N7 on C8 equatorial; N13 on C12 equatorial; C23 on C22 equatorial; hydrogen bond N7-H···O4 2.27 Å | 0.000 |
| 2 | C1-S2-C5-C6 74°; C11-C12-N13-C14 -96°; N13-C14-C15-C16 -94°; S2 on C5 axial; C9 on C8 equatorial; C12 on C22 equatorial; N7 on C8 equatorial; N13 on C12 equatorial; C23 on C22 equatorial; hydrogen bond N7-H···O4 2.27 Å | 0.104 |
| 3 | C1-S2-C5-C6 -168°; C11-C12-N13-C14 -83°; N13-C14-C15-C16 110°; S2 on C5 axial; C9 on C8 equatorial; C12 on C22 equatorial; N7 on C8 equatorial; N13 on C12 equatorial; C23 on C22 equatorial; hydrogen bond N7-H···O3 2.30 Å | 0.289 |
| 4 | C1-S2-C5-C6 177°; C11-C12-N13-C14 -89°; N13-C14-C15-C16 -106° | 0.370 |